Isomers of C5H7ClO3, computed (isolated molecules, 298.15 K, machine-learned potential, ±0.4 kcal/mol)

isomer	ΔH relative to the lowest isomer listed (kcal/mol)
CC(=O)OCO/C=C\Cl	22.8
O=C(O)[C@H](CCl)[C@@H]1CO1	21.7
CC(=O)CC(=O)[C@H](O)Cl	8.8
COC(=O)CC(=O)CCl	6.1
O=C1O[C@H](Cl)C[C@H]1CO	0.0